# Conformers (calculated, isolated molecules, atoms numbered as in the SMILES, hydrogens last, machine-learned potential, ±0.1 kcal/mol)

## CC(C)(CCCO)[C@@H]1CCOC1

conformer,shape,energy above the lowest (kcal/mol)
1,C1-C2-C4-C5 59°; C2-C4-C5-C6 179°; C4-C5-C6-O7 63°; C5-C6-O7-H25 -178°; C1-C2-C8-C9 62°,0.00
2,C1-C2-C4-C5 63°; C2-C4-C5-C6 -179°; C4-C5-C6-O7 -64°; C5-C6-O7-H25 179°; C1-C2-C8-C9 -179°,0.02
3,C1-C2-C4-C5 180°; C2-C4-C5-C6 178°; C4-C5-C6-O7 177°; C5-C6-O7-H25 62°; C1-C2-C8-C9 53°,0.32
4,C1-C2-C4-C5 66°; C2-C4-C5-C6 -171°; C4-C5-C6-O7 64°; C5-C6-O7-H25 66°; C1-C2-C8-C9 180°,0.35
5,C1-C2-C4-C5 -66°; C2-C4-C5-C6 176°; C4-C5-C6-O7 -65°; C5-C6-O7-H25 180°; C1-C2-C8-C9 58°,0.44

## O=C(Nc1nnnc2ccccc12)[C@@]12CCCCC[C@@H]1COCN2

conformer,shape,energy above the lowest (kcal/mol)
1,O1-C2-N3-C4 -14°; C2-N3-C4-N5 -132°; O1-C2-C14-C15 -96°; C2 on C14 axial; C15 on C14 equatorial; C19 on C20 axial; hydrogen bond N3-H···N24 2.10 Å,0.00
2,O1-C2-N3-C4 0°; C2-N3-C4-N5 -24°; O1-C2-C14-C15 -88°; C2 on C14 axial; C15 on C14 equatorial; C19 on C20 axial; hydrogen bond N3-H···N24 2.07 Å,4.50
3,O1-C2-N3-C4 16°; C2-N3-C4-N5 133°; O1-C2-C14-C15 -97°,5.20
4,O1-C2-N3-C4 10°; C2-N3-C4-N5 127°; O1-C2-C14-C15 26°; hydrogen bond N3-H···O22 1.95 Å,6.59
5,O1-C2-N3-C4 -8°; C2-N3-C4-N5 -129°; O1-C2-C14-C15 85°,6.62

## O=C(Nc1nnnc2ccccc12)[C@@]12CCCCC[C@H]1COCN2

conformer,shape,energy above the lowest (kcal/mol)
1,O1-C2-N3-C4 16°; C2-N3-C4-N5 128°; O1-C2-C14-C15 -89°; C2 on C14 axial; C15 on C14 equatorial; C19 on C20 equatorial,0.00
2,O1-C2-N3-C4 10°; C2-N3-C4-N5 132°; O1-C2-C14-C15 -84°,3.45
3,O1-C2-N3-C4 14°; C2-N3-C4-N5 129°; O1-C2-C14-C15 -7°; hydrogen bond N3-H···O22 1.94 Å,5.71
4,O1-C2-N3-C4 -6°; C2-N3-C4-N5 -129°; O1-C2-C14-C15 85°; hydrogen bond N24-H···O1 2.18 Å,5.72

## c1cc(CC2CC2)cc(-c2cccs2)c1

conformer,shape,energy above the lowest (kcal/mol)
1,C2-C3-C4-C5 94°; C3-C4-C5-C6 85°; C8-C9-C10-C11 -151°,0.00
2,C2-C3-C4-C5 -94°; C3-C4-C5-C6 -156°; C8-C9-C10-C11 -29°,0.07
3,C2-C3-C4-C5 94°; C3-C4-C5-C6 -154°; C8-C9-C10-C11 -151°,0.08
4,C2-C3-C4-C5 87°; C3-C4-C5-C6 -155°; C8-C9-C10-C11 152°,0.10
5,C2-C3-C4-C5 99°; C3-C4-C5-C6 -154°; C8-C9-C10-C11 153°,0.11

## C#CC/C=C/CC#CC

conformer,shape,energy above the lowest (kcal/mol)
1,C2-C3-C4-C5 0°; C4-C5-C6-C7 0°,0.00
2,C2-C3-C4-C5 121°; C4-C5-C6-C7 -2°,0.72
3,C2-C3-C4-C5 -2°; C4-C5-C6-C7 122°,0.83
4,C2-C3-C4-C5 122°; C4-C5-C6-C7 -122°,1.23
5,C2-C3-C4-C5 124°; C4-C5-C6-C7 123°,1.33

## NCCNS(=O)(=O)CC(N)=O

conformer,shape,energy above the lowest (kcal/mol)
1,H12-N1-C2-C3 65°; N1-C2-C3-N4 52°; C2-C3-N4-S5 -161°; C3-N4-S5-O6 172°; N4-S5-C8-C9 46°; hydrogen bond N4-H···N1 2.19 Å; hydrogen bond N10-H···O6 2.24 Å,0.00
2,H12-N1-C2-C3 140°; N1-C2-C3-N4 -49°; C2-C3-N4-S5 -94°; C3-N4-S5-O6 -177°; N4-S5-C8-C9 51°; hydrogen bond N10-H···O6 2.11 Å,0.32
3,H12-N1-C2-C3 -66°; N1-C2-C3-N4 -51°; C2-C3-N4-S5 139°; C3-N4-S5-O6 46°; N4-S5-C8-C9 67°; hydrogen bond N1-H···O11 2.23 Å; hydrogen bond N10-H···O6 2.19 Å,1.56
4,H12-N1-C2-C3 166°; N1-C2-C3-N4 -57°; C2-C3-N4-S5 174°; C3-N4-S5-O6 -161°; N4-S5-C8-C9 53°; hydrogen bond N10-H···O6 2.12 Å,2.06